# Computed enthalpies of isomers (gas phase, 298.15 K)

## C11H10O (±0.2 kcal/mol)

isomer	ΔH relative to the lowest isomer listed (kcal/mol)
C#C[C@H]1O[C@H]1c1ccc(C)cc1	0.4
C#C[C@H]1O[C@@H]1c1ccc(C)cc1	0.0

## C10H10 (±0.2 kcal/mol)

isomer	ΔH relative to the lowest isomer listed (kcal/mol)
C#C/C=C/C=C/C=C/C=C	0.0
C#C/C=C/C=C\C=C\C=C	1.5
C#C/C=C/C=C\C=C/C=C	3.2
C#C/C=C/C=C/C=C\C=C	1.5

## C5H9N3 (±0.18 kcal/mol)

isomer	ΔH relative to the lowest isomer listed (kcal/mol)
C/N=C(/CN)CC#N	0.3
C/N=C(\CN)CC#N	0.0

## C8H8F6O2 (±0.3 kcal/mol)

isomer	ΔH relative to the lowest isomer listed (kcal/mol)
C=C[C@H](OC/C=C/OC(F)(F)F)C(F)(F)F	0.2
C=C[C@H](OC/C=C\OC(F)(F)F)C(F)(F)F	0.0

## C7H11NO3 (±0.5 kcal/mol)

isomer	ΔH relative to the lowest isomer listed (kcal/mol)
C=C(C)[C@H](CC=O)C[N+](=O)[O-]	101.2
CCN1C[C@H](C(=O)O)CC1=O	0.0
C=C[C@H](O)C[C@H](C=C)[N+](=O)[O-]	113.1
CC(=O)C/C(C[C@H]1CO1)=N/O	86.9

## C10H5N5O2S (±0.8 kcal/mol)

isomer	ΔH relative to the lowest isomer listed (kcal/mol)
O=C(Oc1ccnc2cccnc12)c1nnsn1	0.0
N#CC#Cn1nnc(OCC(=O)c2ccsc2)n1	86.3
O=C(Oc1nncs1)c1nccc2ccnnc12	27.7